Deprotonation enthalpies of O=C1CC(C(F)(F)F)CN1c1ccccc1 (calculated, isolated molecules, 298.15 K, from a machine-learned potential, ±0.03 eV)

| ion formed | atom | deprotonation enthalpy (eV) |
| --- | --- | --- |
| O=C1[CH-]C(C(F)(F)F)CN1c1ccccc1 | C | 15.439 |